**Conformers (calculated, gas phase, atoms numbered as in the SMILES, hydrogens last, ±0.4 kJ/mol)**

CS(=O)(=O)[C@@H]1C=CCC[C@@H]1c1ccc(C#N)cc1

conformer: shape, ΔE (kJ/mol)
1: C1-S2-C5-C6 -154°; C9-C10-C11-C12 154°, 0.00
2: C1-S2-C5-C6 57°; C9-C10-C11-C12 122°, 6.13
3: C1-S2-C5-C6 -42°; C9-C10-C11-C12 148°, 6.81

COC(=O)[C@@H](CCC=O)C[N+](=O)[O-]

1: C1-O2-C3-O4 -3°; O2-C3-C5-C6 -170°; C3-C5-C6-C7 -73°; C5-C6-C7-C8 -68°; C6-C7-C8-O9 0°, 0.00
2: C1-O2-C3-O4 -4°; O2-C3-C5-C6 -172°; C3-C5-C6-C7 64°; C5-C6-C7-C8 79°; C6-C7-C8-O9 5°, 2.12
3: C1-O2-C3-O4 -3°; O2-C3-C5-C6 -154°; C3-C5-C6-C7 75°; C5-C6-C7-C8 -57°; C6-C7-C8-O9 98°, 5.42
4: C1-O2-C3-O4 -5°; O2-C3-C5-C6 140°; C3-C5-C6-C7 -61°; C5-C6-C7-C8 -175°; C6-C7-C8-O9 2°, 7.26

CC(=O)NCC(=O)C(=O)CC(=O)O

1: C1-C2-N4-C5 178°; C2-N4-C5-C6 -173°; N4-C5-C6-O7 0°; C5-C6-C8-O9 -22°; C6-C8-C10-C11 -64°, 0.00
2: C1-C2-N4-C5 -179°; C2-N4-C5-C6 105°; N4-C5-C6-O7 -174°; C5-C6-C8-O9 67°; C6-C8-C10-C11 65°; hydrogen bond O13-H···O3 1.97 Å, 1.46
3: C1-C2-N4-C5 -167°; C2-N4-C5-C6 74°; N4-C5-C6-O7 6°; C5-C6-C8-O9 19°; C6-C8-C10-C11 66°, 1.56
4: C1-C2-N4-C5 172°; C2-N4-C5-C6 -71°; N4-C5-C6-O7 -13°; C5-C6-C8-O9 38°; C6-C8-C10-C11 47°, 3.52
5: C1-C2-N4-C5 -172°; C2-N4-C5-C6 72°; N4-C5-C6-O7 11°; C5-C6-C8-O9 -2°; C6-C8-C10-C11 61°, 6.87

CN(C)[C@@H]1NC(=O)[C@@H]1[C@@H]1CO1

1: C1-N2-C4-N5 54°; C6-C8-C9-C10 40°, 0.00
2: C1-N2-C4-N5 -55°; C6-C8-C9-C10 42°, 3.97
3: C1-N2-C4-N5 -58°; C6-C8-C9-C10 156°, 5.30
4: C1-N2-C4-N5 -57°; C6-C8-C9-C10 -88°, 6.37

CN(C)[C@@H]1NC(=O)[C@H]1[C@@H]1CO1

1: C1-N2-C4-N5 -80°; C6-C8-C9-C10 139°, 0.00
2: C1-N2-C4-N5 58°; C6-C8-C9-C10 -108°, 1.56
3: C1-N2-C4-N5 -65°; C6-C8-C9-C10 -106°, 3.01

C[Si](C)(C)CCC#N

1: C1-Si2-C5-C6 -83°; Si2-C5-C6-C7 59°, 0.00
2: C1-Si2-C5-C6 -60°; Si2-C5-C6-C7 180°, 0.26